Deprotonation enthalpies, computed (gas phase, 298.15 K, ±1.9 kJ/mol):

C#CC(O)C=C:

ion formed	atom	deprotonation enthalpy (kJ/mol)
C#CC([O-])C=C	O	1529.8
[C-]#CC(O)C=C	C	1548.5

OCc1csc(CO)n1:

ion formed	atom	deprotonation enthalpy (kJ/mol)
[O-]Cc1nc(CO)cs1	O	1497.5
[O-]Cc1csc(CO)n1	O	1524.5

COc1ccc(O)[nH]1:

ion formed	atom	deprotonation enthalpy (kJ/mol)
COc1ccc(O)[n-]1	N	1461.6
COc1ccc([O-])[nH]1	O	1464.8

OCC(S)CC(F)(F)F:

ion formed	atom	deprotonation enthalpy (kJ/mol)
OCC([S-])CC(F)(F)F	S	1397.6

CN(C)C1CN1:

ion formed	atom	deprotonation enthalpy (kJ/mol)
CN(C)C1C[N-]1	N	1609.7

CSC=CCC(=O)O:

ion formed	atom	deprotonation enthalpy (kJ/mol)
CSC=CCC(=O)[O-]	O	1428.8
CSC=C[CH-]C(=O)O	C	1452.5

NC1COC2SCCC12:

ion formed	atom	deprotonation enthalpy (kJ/mol)
[NH-]C1COC2SCCC12	N	1602.1

CC(N)S(C)=O:

ion formed	atom	deprotonation enthalpy (kJ/mol)
[CH2-]S(=O)C(C)N	C	1554.5
C[C-](N)S(C)=O	C	1595.6